## Bond strengths (calculated, isolated molecules, 298.15 K, some bonds left out, machine-learned potential, ±0.5 kcal/mol)

### O=CC(O)C(O)CF

bond	radicals formed	bond dissociation enthalpy (kcal/mol)
C-C	formyl radical ([CH]=O) + O[CH]C(O)CF	80.3
C-O	O=C[CH]C(O)CF + hydroxyl radical ([OH])	89.1
C-C	O=C[CH]O + O[CH]CF	68.1
C-O	O=CC(O)[CH]CF + hydroxyl radical ([OH])	97.2
C-C	O=CC(O)[CH]O + [CH2]F	87.9
C-F	[CH2]C(O)C(O)C=O + fluorine atom ([F])	112.6
C-H	O=[C]C(O)C(O)CF + hydrogen atom ([H])	92.3
C-H	O=C[C](O)C(O)CF + hydrogen atom ([H])	81.8
O-H	[O]C(C=O)C(O)CF + hydrogen atom ([H])	110.0
C-H	O=CC(O)[C](O)CF + hydrogen atom ([H])	92.8
O-H	[O]C(CF)C(O)C=O + hydrogen atom ([H])	109.9
C-H	O=CC(O)C(O)[CH]F + hydrogen atom ([H])	101.7

### O=[N+]([O-])CC(O)CO

bond	radicals formed	bond dissociation enthalpy (kcal/mol)
C-C	[CH2][N+](=O)[O-] + O[CH]CO	87.2
C-O	O=[N+]([O-])C[CH]CO + hydroxyl radical ([OH])	96.8
C-C	O=[N+]([O-])C[CH]O + [CH2]O	83.7
C-O	[CH2]C(O)C[N+](=O)[O-] + hydroxyl radical ([OH])	95.9
C-H	O=[N+]([O-])[CH]C(O)CO + hydrogen atom ([H])	98.9
C-H	O=[N+]([O-])C[C](O)CO + hydrogen atom ([H])	93.8
O-H	[O]C(CO)C[N+](=O)[O-] + hydrogen atom ([H])	110.3
C-H	O=[N+]([O-])CC(O)[CH]O + hydrogen atom ([H])	94.8
O-H	[O]CC(O)C[N+](=O)[O-] + hydrogen atom ([H])	106.4
C-N	O=[N+][O-] + [CH2]C(O)CO	62.1

### OCC(O)CBr

bond	radicals formed	bond dissociation enthalpy (kcal/mol)
C-O	hydroxyl radical ([OH]) + [CH2]C(O)CBr	96.1
C-C	[CH2]O + O[CH]CBr	82.0
C-O	OC[CH]CBr + hydroxyl radical ([OH])	94.3
C-C	O[CH]CO + [CH2]Br	87.3
C-Br	[CH2]C(O)CO + bromine atom ([Br])	72.2
O-H	[O]CC(O)CBr + hydrogen atom ([H])	107.0
C-H	O[CH]C(O)CBr + hydrogen atom ([H])	94.9
O-H	[O]C(CO)CBr + hydrogen atom ([H])	108.8
C-H	OCC(O)[CH]Br + hydrogen atom ([H])	100.4

### OCC(O)CC1CC1

bond	radicals formed	bond dissociation enthalpy (kcal/mol)
C-O	hydroxyl radical ([OH]) + [CH2]C(O)CC1CC1	96.6
C-C	[CH2]O + O[CH]CC1CC1	85.1
C-O	OC[CH]CC1CC1 + hydroxyl radical ([OH])	98.0
C-C	O[CH]CO + [CH2]C1CC1	83.9
C-C	[CH2]C(O)CO + [CH]1CC1	99.3
O-H	[O]CC(O)CC1CC1 + hydrogen atom ([H])	105.8
C-H	O[CH]C(O)CC1CC1 + hydrogen atom ([H])	94.8
C-H	OC[C](O)CC1CC1 + hydrogen atom ([H])	94.3
O-H	[O]C(CO)CC1CC1 + hydrogen atom ([H])	106.5
C-H	OCC(O)[CH]C1CC1 + hydrogen atom ([H])	99.2
C-H	OCC(O)C[C]1CC1 + hydrogen atom ([H])	106.1
C-H	OCC(O)CC1[CH]C1 + hydrogen atom ([H])	108.5

### OCCC(O)CO

bond	radicals formed	bond dissociation enthalpy (kcal/mol)
C-O	hydroxyl radical ([OH]) + [CH2]CC(O)CO	95.7
C-C	[CH2]O + [CH2]C(O)CO	88.7
C-C	[CH2]CO + O[CH]CO	88.2
C-O	OC[CH]CCO + hydroxyl radical ([OH])	97.2
C-C	O[CH]CCO + [CH2]O	84.1
C-O	[CH2]C(O)CCO + hydroxyl radical ([OH])	96.9
O-H	[O]CCC(O)CO + hydrogen atom ([H])	106.2
C-H	O[CH]CC(O)CO + hydrogen atom ([H])	93.6
C-H	OC[CH]C(O)CO + hydrogen atom ([H])	100.1
C-H	OCC[C](O)CO + hydrogen atom ([H])	93.4
O-H	[O]C(CO)CCO + hydrogen atom ([H])	107.1
C-H	O[CH]C(O)CCO + hydrogen atom ([H])	94.3
O-H	[O]CC(O)CCO + hydrogen atom ([H])	105.7

### C=C(C)C(=O)C=CCO

bond	radicals formed	bond dissociation enthalpy (kcal/mol)
C-C	C=[C]C(=O)C=CCO + methyl radical ([CH3])	99.2
C-C	C=[C]C + O=[C]C=CCO	92.8
C-C	C=C(C)[C]=O + [CH]=CCO	95.7
C-C	[CH]=CC(=O)C(=C)C + [CH2]O	98.9
C-O	[CH2]C=CC(=O)C(=C)C + hydroxyl radical ([OH])	76.2
C-H	[CH]=C(C)C(=O)C=CCO + hydrogen atom ([H])	110.3
C-H	[CH2]C(=C)C(=O)C=CCO + hydrogen atom ([H])	90.0
C-H	C=C(C)C(=O)[C]=CCO + hydrogen atom ([H])	106.0
C-H	C=C(C)C(=O)C=[C]CO + hydrogen atom ([H])	106.5
C-H	C=C(C)C(=O)C=C[CH]O + hydrogen atom ([H])	77.0
O-H	C=C(C)C(=O)C=CC[O] + hydrogen atom ([H])	105.3

### C=CCC(=O)C=CCO

bond	radicals formed	bond dissociation enthalpy (kcal/mol)
C-C	vinyl radical ([CH]=C) + [CH2]C(=O)C=CCO	93.7
C-C	allyl radical ([CH2]C=C) + O=[C]C=CCO	67.9
C-C	C=CC[C]=O + [CH]=CCO	95.8
C-C	[CH]=CC(=O)CC=C + [CH2]O	97.2
C-O	[CH2]C=CC(=O)CC=C + hydroxyl radical ([OH])	75.7
C-H	[CH]=CCC(=O)C=CCO + hydrogen atom ([H])	111.3
C-H	C=[C]CC(=O)C=CCO + hydrogen atom ([H])	108.1
C-H	C=C[CH]C(=O)C=CCO + hydrogen atom ([H])	79.7
C-H	C=CCC(=O)[C]=CCO + hydrogen atom ([H])	108.6
C-H	C=CCC(=O)C=[C]CO + hydrogen atom ([H])	106.0
C-H	C=CCC(=O)C=C[CH]O + hydrogen atom ([H])	75.6
O-H	C=CCC(=O)C=CC[O] + hydrogen atom ([H])	105.1

### C=CCC(O)C=CC=O

bond	radicals formed	bond dissociation enthalpy (kcal/mol)
C-C	vinyl radical ([CH]=C) + [CH2]C(O)C=CC=O	102.7
C-C	allyl radical ([CH2]C=C) + O=CC=C[CH]O	45.9
C-O	C=CC[CH]C=CC=O + hydroxyl radical ([OH])	79.7
C-C	C=CC[CH]O + [CH]=CC=O	98.9
C-C	[CH]=CC(O)CC=C + formyl radical ([CH]=O)	98.6
C-H	[CH]=CCC(O)C=CC=O + hydrogen atom ([H])	111.3
C-H	C=[C]CC(O)C=CC=O + hydrogen atom ([H])	108.5
C-H	C=C[CH]C(O)C=CC=O + hydrogen atom ([H])	87.8
C-H	C=CC[C](O)C=CC=O + hydrogen atom ([H])	67.7
O-H	C=CCC([O])C=CC=O + hydrogen atom ([H])	108.3
C-H	C=CCC(O)[C]=CC=O + hydrogen atom ([H])	109.8
C-H	C=CCC(O)C=[C]C=O + hydrogen atom ([H])	110.5
C-H	C=CCC(O)C=C[C]=O + hydrogen atom ([H])	90.3